Conformers of CC(C)(C)C/C=C/C(=O)CC(C)(C)C (calculated, isolated molecules, atoms numbered as in the SMILES, hydrogens last, machine-learned potential, ±0.4 kJ/mol)

conformer	shape	energy above the lowest (kJ/mol)
1	C1-C2-C5-C6 61°; C2-C5-C6-C7 -116°; C6-C7-C8-O9 177°; C7-C8-C10-C11 -101°; C8-C10-C11-C12 57°	0.00
2	C1-C2-C5-C6 -180°; C2-C5-C6-C7 117°; C6-C7-C8-O9 3°; C7-C8-C10-C11 -92°; C8-C10-C11-C12 178°	1.62
3	C1-C2-C5-C6 -60°; C2-C5-C6-C7 -115°; C6-C7-C8-O9 0°; C7-C8-C10-C11 -178°; C8-C10-C11-C12 -62°	2.09
4	C1-C2-C5-C6 180°; C2-C5-C6-C7 -117°; C6-C7-C8-O9 -179°; C7-C8-C10-C11 101°; C8-C10-C11-C12 61°	2.16
5	C1-C2-C5-C6 -61°; C2-C5-C6-C7 115°; C6-C7-C8-O9 180°; C7-C8-C10-C11 -180°; C8-C10-C11-C12 -62°	2.18